**Reaction enthalpies from bond strengths, calculated (isolated molecules, 298.15 K, bond dissociation enthalpies in kcal/mol, ±0.5 kcal/mol)**

COC(C)=NCC(C)C + ClCl -> Cl + COC(C)=NCC(C)(C)Cl; broken H-C in COC(C)=NCC(C)C 98.1, Cl-Cl in ClCl 57.8; formed H-Cl in Cl 103.0, C-Cl in COC(C)=NCC(C)(C)Cl 87.3; ΔH 155.9 - 190.3 = -34.4 kcal/mol